**Conformers of NCNc1cccc(C(=O)O)c1 (calculated, gas phase, atoms numbered as in the SMILES, hydrogens last, machine-learned potential, ±0.1 kcal/mol)**

conformer	shape	energy above the lowest (kcal/mol)
1	H13-N1-C2-N3 58°; N1-C2-N3-C4 -62°; C2-N3-C4-C5 -23°; C7-C8-C9-O10 178°; C8-C9-O11-H21 180°	0.00
2	H13-N1-C2-N3 57°; N1-C2-N3-C4 -62°; C2-N3-C4-C5 -23°; C7-C8-C9-O10 -1°; C8-C9-O11-H21 180°	0.23
3	H13-N1-C2-N3 -53°; N1-C2-N3-C4 -85°; C2-N3-C4-C5 -169°; C7-C8-C9-O10 -179°; C8-C9-O11-H21 180°	0.53
4	H13-N1-C2-N3 74°; N1-C2-N3-C4 175°; C2-N3-C4-C5 -167°; C7-C8-C9-O10 180°; C8-C9-O11-H21 180°	0.92
5	H13-N1-C2-N3 61°; N1-C2-N3-C4 -85°; C2-N3-C4-C5 12°; C7-C8-C9-O10 0°; C8-C9-O11-H21 -180°	0.99